## Acidities of NCCC(=O)NCC(F)(F)F, calculated (gas phase, 298.15 K, machine-learned potential, ±2 kJ/mol)

ion formed: atom, deprotonation enthalpy (kJ/mol)
NCCC(=O)[N-]CC(F)(F)F: N, 1450.7
NC[CH-]C(=O)NCC(F)(F)F: C, 1527.9